# Computed enthalpies of isomers (gas phase, 298.15 K, machine-learned potential, ±0.011 eV)

## C8H13BrO2

| isomer | enthalpy above the lowest of these (eV) |
| --- | --- |
| CC(C)(C)COC(=O)/C=C\Br | 0.130 |
| CC(C)(C)COC(=O)/C=C/Br | 0.000 |

## C9H12BN5O7S

| isomer | enthalpy above the lowest of these (eV) |
| --- | --- |
| CSCC(=O)OB(O)c1cncn1/C(=N/OCNC=O)[N+](=O)[O-] | 0.018 |
| CSCC(=O)OB(O)c1cncn1/C(=N\OCNC=O)[N+](=O)[O-] | 0.000 |

## C7H11F2NO2

| isomer | enthalpy above the lowest of these (eV) |
| --- | --- |
| N[C@@H]1CC[C@H](C(=O)O)[C@H]1C(F)F | 0.000 |
| N[C@@H]1CC[C@@H](C(=O)O)[C@H]1C(F)F | 0.091 |
| N[C@@H]1CC[C@@H](C(=O)O)[C@@H]1C(F)F | 0.044 |
| N[C@@H]1CC[C@H](C(=O)O)[C@@H]1C(F)F | 0.080 |

## C7H15Cl

| isomer | enthalpy above the lowest of these (eV) |
| --- | --- |
| CC(C)CC(C)(C)Cl | 0.000 |
| CC(C)C(C)(C)CCl | 0.119 |

## C5H7Cl

| isomer | enthalpy above the lowest of these (eV) |
| --- | --- |
| C=C/C=C(/C)Cl | 0.452 |
| Cl[C@@H]1C=CCC1 | 0.000 |

## C9H16O4Si

| isomer | enthalpy above the lowest of these (eV) |
| --- | --- |
| COC(=O)/C=C\C(=O)OC[Si](C)(C)C | 0.155 |
| COC(=O)/C=C/C(=O)OC[Si](C)(C)C | 0.000 |